Computed geometry (isolated molecules, Å, at the energy minimum):

26
C12H12O2
H 1.14 -3.05 0.33
C 1.37 -2.01 0.48
C -1.07 1.75 0.98
H 2.09 -0.76 2.17
C -1.86 3.34 -0.66
C -0.99 2.80 -1.60
H 2.58 -2.52 2.27
H -1.08 1.32 1.97
C -1.33 -2.76 -0.69
C 2.27 -1.69 1.65
O 0.66 0.21 0.38
C 2.81 -1.60 0.26
C -0.21 1.23 0.02
H -2.50 4.16 -0.92
C -1.89 2.81 0.63
H -1.64 -0.63 -0.63
H -0.61 -3.57 -0.47
H 2.97 -0.61 -0.14
C -0.16 1.74 -1.27
C 0.29 -1.08 0.12
H 0.53 1.31 -1.98
O -2.42 -3.04 -1.15
C -0.91 -1.40 -0.40
H 3.48 -2.37 -0.09
H -0.96 3.21 -2.60
H -2.57 3.23 1.37
SMILES: O=C/C=C(/Oc1ccccc1)C1CC1

26
C12H12O2
H 1.09 -1.33 -3.01
H 1.93 1.45 -1.92
C 1.97 -0.61 -1.11
H -3.61 2.29 0.13
C -3.46 0.17 0.45
H 2.77 -1.46 1.34
C -2.59 -0.90 0.59
C -0.71 0.56 0.31
H 0.03 -0.15 -2.10
C 1.59 -0.22 2.69
C 1.54 -0.19 0.22
H -1.15 2.63 0.00
O 2.02 -0.69 3.72
C 2.02 -0.68 1.37
C 2.16 0.43 -2.19
H 2.67 -1.43 -1.11
H 0.84 0.58 2.71
C -1.21 -0.72 0.52
C -2.94 1.45 0.24
C 1.03 -0.53 -2.29
C -1.57 1.65 0.17
H -2.98 -1.90 0.76
H 3.01 0.31 -2.85
H -4.53 0.02 0.51
O 0.63 0.85 0.23
H -0.54 -1.56 0.64
SMILES: O=C/C=C(\Oc1ccccc1)C1CC1

38
C13H18N2O3S2
H -0.99 -1.50 0.80
C -1.22 -2.20 -1.20
C -0.65 -3.63 -1.33
C -2.09 -4.05 -1.77
H -2.15 0.29 -1.39
H -0.39 -4.06 -0.36
H 1.58 4.40 3.55
H -2.23 -3.88 -2.84
H 0.46 -0.12 -1.36
H -3.75 -1.29 0.68
C 1.65 1.52 0.35
O 2.52 4.59 0.92
C 2.61 4.06 3.47
H 3.30 4.89 3.62
N 0.25 -0.38 -0.41
H -1.26 -1.77 -2.21
S 0.13 0.54 2.15
H 2.63 2.89 -1.00
C 2.65 0.99 -1.86
H -2.60 -3.16 0.10
H -4.40 -0.27 -0.60
N 1.08 1.81 2.62
S 2.92 3.55 1.81
H -2.45 -5.04 -1.50
H 2.46 -0.07 -1.77
O 4.25 3.03 1.73
C 1.79 2.20 1.59
H 2.82 3.24 4.14
C -1.00 -1.08 -0.21
H 0.16 -3.79 -2.03
C -3.58 -0.94 -0.34
C 0.70 0.52 0.52
C -2.56 -2.85 -0.95
C -2.24 -0.18 -0.41
C 2.35 1.85 -0.89
H 3.16 1.32 -2.75
H -2.26 0.61 0.34
O -3.67 -2.05 -1.23
SMILES: C=Cc1c(S(C)(=O)=O)nsc1N[C@H]1CCO[C@H]2CC[C@H]12